Reaction energies (calculated, gas phase, 298.15 K, machine-learned potential, ±0.8 kcal/mol)

reaction: type; reaction enthalpy (kcal/mol); Gibbs energy of reaction (kcal/mol); log10 K
CC(C)CC(=O)C(O)CC(=O)O -> CC(C)CC(=O)C(=O)CC(=O)O + hydrogen, [H][H]: loss of hydrogen from the alcohol; 20.2; 10.8; -7.9
CC(C)CC(=O)C(O)CC(=O)O + methane, C -> CCC(O)C(=O)CC(C)C + formic acid, O=CO: exchange of groups with methane; 8.6; 6.2; -4.5
CC(C)CC(=O)C(O)CC(=O)O + methane, C -> ethane, CC + CCCC(=O)C(O)CC(=O)O: exchange of groups with methane; 4.0; 2.5; -1.9
CC(C)CC(=O)C(O)CC(=O)O + hydrogen cyanide, C#N -> CC(C)CC(O)(C#N)C(O)CC(=O)O: addition of hydrogen cyanide to the carbonyl group; -10.7; 0.9; -0.7
CC(O)C(=O)Cc1ccc([N+](=O)[O-])cc1 + 3 hydrogen, [H][H] -> CC(O)C(=O)Cc1ccc(N)cc1 + 2 water, O: reduction of the nitro group with hydrogen; -110.0; -107.1; 78.5
CC(O)C(=O)Cc1ccc([N+](=O)[O-])cc1 + chlorine, ClCl -> O=C(Cc1ccc([N+](=O)[O-])cc1)C(O)CCl + hydrogen chloride, Cl: chlorination of a saturated carbon; -27.2; -26.3; 19.3
CC(O)C(=O)Cc1ccc([N+](=O)[O-])cc1 + nitric acid, O[N+](=O)[O-] -> CC(O)C(=O)Cc1ccc([N+](=O)[O-])cc1[N+](=O)[O-] + water, O: nitration of the aromatic ring with nitric acid; -26.6; -24.7; 18.1
CC(O)C(=O)Cc1ccc([N+](=O)[O-])cc1 + methane, C -> ethane, CC + O=C(CO)Cc1ccc([N+](=O)[O-])cc1: exchange of groups with methane; 6.2; 4.8; -3.5